Conformers (computed, gas phase, atoms numbered as in the SMILES, hydrogens last, machine-learned potential, ±0.004 eV):

**COC(=O)CSC(=O)CCCO**

conformer  shape                                                                                   relative energy (eV)
1          C1-O2-C3-O4 -1°; O2-C3-C5-S6 -173°; C3-C5-S6-C7 67°; C5-S6-C7-O8 7°; S6-C7-C9-C10 87°   0.000
2          C1-O2-C3-O4 6°; O2-C3-C5-S6 66°; C3-C5-S6-C7 75°; C5-S6-C7-O8 11°; S6-C7-C9-C10 86°     0.007
3          C1-O2-C3-O4 1°; O2-C3-C5-S6 165°; C3-C5-S6-C7 -66°; C5-S6-C7-O8 -4°; S6-C7-C9-C10 161°  0.020
4          C1-O2-C3-O4 -3°; O2-C3-C5-S6 -24°; C3-C5-S6-C7 -60°; C5-S6-C7-O8 0°; S6-C7-C9-C10 165°  0.021
5          C1-O2-C3-O4 1°; O2-C3-C5-S6 157°; C3-C5-S6-C7 -66°; C5-S6-C7-O8 1°; S6-C7-C9-C10 98°    0.044

**C=C/C=C\C(=C)C**

conformer  shape                                relative energy (eV)
1          C1-C2-C3-C4 -180°; C3-C4-C5-C6 180°  0.000
2          C1-C2-C3-C4 -175°; C3-C4-C5-C6 47°   0.019
3          C1-C2-C3-C4 54°; C3-C4-C5-C6 -171°   0.188
4          C1-C2-C3-C4 43°; C3-C4-C5-C6 53°     0.241
5          C1-C2-C3-C4 -37°; C3-C4-C5-C6 78°    0.268

**N#CCCCCC(=O)O**

conformer  shape                                                                                      relative energy (eV)
1          C2-C3-C4-C5 54°; C3-C4-C5-C6 59°; C4-C5-C6-C7 66°; C5-C6-C7-O8 10°; C6-C7-O9-H18 -178°     0.000
2          C2-C3-C4-C5 177°; C3-C4-C5-C6 178°; C4-C5-C6-C7 -72°; C5-C6-C7-O8 -9°; C6-C7-O9-H18 179°   0.000
3          C2-C3-C4-C5 65°; C3-C4-C5-C6 -178°; C4-C5-C6-C7 -175°; C5-C6-C7-O8 6°; C6-C7-O9-H18 -179°  0.016
4          C2-C3-C4-C5 -77°; C3-C4-C5-C6 63°; C4-C5-C6-C7 -86°; C5-C6-C7-O8 -5°; C6-C7-O9-H18 -178°   0.017
5          C2-C3-C4-C5 -55°; C3-C4-C5-C6 -60°; C4-C5-C6-C7 -172°; C5-C6-C7-O8 5°; C6-C7-O9-H18 -180°  0.034

**O=C(Nc1ccc2ccccc2c1)[C@@H]1CCCCO[C@H]2CCO[C@@H]21**

conformer  shape                                                                                  relative energy (eV)
1          O1-C2-N3-C4 1°; C2-N3-C4-C5 179°; O1-C2-C14-C15 -15°; hydrogen bond N3-H···O23 1.88 Å  0.000
2          O1-C2-N3-C4 6°; C2-N3-C4-C5 173°; O1-C2-C14-C15 13°; hydrogen bond N3-H···O23 2.02 Å   0.006
3          O1-C2-N3-C4 6°; C2-N3-C4-C5 -13°; O1-C2-C14-C15 15°; hydrogen bond N3-H···O23 2.04 Å   0.031
4          O1-C2-N3-C4 3°; C2-N3-C4-C5 173°; O1-C2-C14-C15 -1°; hydrogen bond N3-H···O23 1.94 Å   0.078

**O=C(Nc1ccc2ccccc2c1)[C@@H]1CCCCO[C@H]2CCO[C@H]21**

conformer  shape                                                                                   relative energy (eV)
1          O1-C2-N3-C4 3°; C2-N3-C4-C5 176°; O1-C2-C14-C15 -6°; hydrogen bond N3-H···O23 1.86 Å    0.000
2          O1-C2-N3-C4 0°; C2-N3-C4-C5 -179°; O1-C2-C14-C15 -13°; hydrogen bond N3-H···O23 1.86 Å  0.036
3          O1-C2-N3-C4 2°; C2-N3-C4-C5 179°; O1-C2-C14-C15 -5°; hydrogen bond N3-H···O23 1.89 Å    0.090

**O[C@@H](C1CCNCC1)[C@@H]1C[C@@H]2CCC[C@@H]2CS1**

conformer  shape                                                    relative energy (eV)
1          H18-O1-C2-C3 179°; O1-C2-C3-C4 -60°; O1-C2-C9-C10 -180°  0.000
2          H18-O1-C2-C3 -85°; O1-C2-C3-C4 -59°; O1-C2-C9-C10 77°    0.031
3          H18-O1-C2-C3 -84°; O1-C2-C3-C4 68°; O1-C2-C9-C10 76°     0.044
4          H18-O1-C2-C3 -85°; O1-C2-C3-C4 -59°; O1-C2-C9-C10 78°    0.055
5          H18-O1-C2-C3 167°; O1-C2-C3-C4 175°; O1-C2-C9-C10 55°    0.151